Bond dissociation enthalpies of ON=COc1nnon1 (computed, isolated molecules, 298.15 K, some bonds left out, machine-learned potential, ±2 kJ/mol)

bond  radicals formed                         bond dissociation enthalpy (kJ/mol)
N-O   hydroxyl radical, [OH] + [N]=COc1nnon1  272.4
C-O   [O]C=NO + [c]1nnon1                     333.5
O-H   [O]N=COc1nnon1 + hydrogen atom, [H]     370.0
C-H   ON=[C]Oc1nnon1 + hydrogen atom, [H]     464.7